**Vibrations (computed, isolated molecules, harmonic)**

Fc1ccc(/C=C/C[C@H]2CO2)cc1, C11H11FO

Frequencies (harmonic, cm-1): 24, 45, 66, 84, 137, 193, 251, 262, 351, 390, 415, 421, 431, 497, 530, 578, 646, 720, 766, 799, 819, 827, 860, 864, 885, 934, 956, 960, 976, 996, 1033, 1079, 1105, 1112, 1136, 1162, 1175, 1178, 1228, 1245, 1269, 1286, 1300, 1315, 1324, 1336, 1369, 1445, 1451, 1470, 1533, 1552, 1637, 1657, 1709, 3031, 3083, 3112, 3132, 3136, 3160, 3182, 3195, 3207, 3216, 3217
Zero-point energy: 120.7 kcal/mol
Entropy at 298.15 K (vibrations below 60 cm^-1 counted as 60): 454.0 J/(mol K)
Rotational constants (GHz): 3.002, 0.260, 0.242

Fc1ccc(/C=C/CCCl)cc1, C10H10ClF

Frequencies (harmonic, cm-1): 16, 44, 67, 100, 144, 188, 250, 325, 353, 387, 418, 429, 482, 532, 557, 646, 690, 721, 784, 822, 828, 840, 867, 869, 956, 975, 976, 996, 1032, 1034, 1111, 1123, 1175, 1179, 1222, 1238, 1269, 1306, 1323, 1325, 1336, 1356, 1383, 1447, 1476, 1493, 1552, 1637, 1656, 1710, 3032, 3077, 3093, 3134, 3155, 3167, 3182, 3196, 3217, 3217
Zero-point energy: 108.8 kcal/mol
Entropy at 298.15 K (vibrations below 60 cm^-1 counted as 60): 448.2 J/(mol K)
Rotational constants (GHz): 2.351, 0.266, 0.242

Fc1ccc(/C=C\Cc2ccco2)cc1, C13H11FO

Frequencies (harmonic, cm-1): 33, 35, 51, 92, 130, 175, 230, 266, 328, 384, 418, 426, 430, 472, 537, 609, 613, 639, 651, 678, 732, 746, 776, 796, 820, 834, 850, 868, 877, 898, 952, 957, 966, 989, 998, 1026, 1034, 1051, 1103, 1116, 1164, 1180, 1203, 1220, 1228, 1254, 1267, 1276, 1321, 1335, 1345, 1422, 1434, 1451, 1492, 1552, 1552, 1634, 1638, 1657, 1698, 3037, 3077, 3146, 3170, 3183, 3194, 3217, 3217, 3259, 3269, 3292
Zero-point energy: 128.6 kcal/mol
Entropy at 298.15 K (vibrations below 60 cm^-1 counted as 60): 467.2 J/(mol K)
Rotational constants (GHz): 1.224, 0.297, 0.258

Fc1ccc(/C=C\Cc2ccncc2)cc1, C14H12FN

Frequencies (harmonic, cm-1): 23, 31, 51, 90, 132, 161, 230, 248, 322, 377, 387, 412, 424, 429, 450, 492, 519, 601, 620, 649, 677, 721, 739, 751, 783, 814, 834, 842, 850, 868, 892, 948, 966, 983, 986, 1000, 1006, 1009, 1033, 1052, 1092, 1107, 1116, 1180, 1204, 1212, 1225, 1243, 1263, 1268, 1279, 1320, 1321, 1335, 1374, 1431, 1443, 1452, 1484, 1530, 1552, 1607, 1633, 1646, 1656, 1697, 3037, 3078, 3143, 3164, 3169, 3170, 3183, 3188, 3193, 3196, 3216, 3216
Zero-point energy: 140.1 kcal/mol
Entropy at 298.15 K (vibrations below 60 cm^-1 counted as 60): 478.2 J/(mol K)
Rotational constants (GHz): 1.097, 0.250, 0.223